Computed isomers (isolated molecules, 298.15 K, ±2 kJ/mol):

C7H11NO

isomer: relative enthalpy (kJ/mol)
C1CC(C2=NCCO2)C1: 0
C#C[C@@H]1CCC[C@@H](N)O1: 64

C7H16BNO4

C[C@@H](CN(C)C)OC(=O)CB(O)O: 0
ON[C@@]1(B(O)O)CCCCCCO1: 204